## Conformers of N#Cc1cnc(/C=N/c2ccnnc2)cn1, computed (gas phase, atoms numbered as in the SMILES, hydrogens last, from a machine-learned potential, ±0.4 kJ/mol)

conformer,shape,relative energy (kJ/mol)
1,N5-C6-C7-N8 -179°; C7-N8-C9-C10 -138°,0.0
2,N5-C6-C7-N8 2°; C7-N8-C9-C10 -135°,16.1